Computed reaction energies (gas phase, 298.15 K, ±0.9 kcal/mol)

reaction	type	ΔH (kcal/mol)
C=CC(NC(C)=O)OC=N + Br (hydrogen bromide) ⇌ CC(=O)NC(OC=N)C(C)Br	addition of hydrogen bromide to the C=C bond	-20.6
CC(=O)OCNC(=O)NCc1ccccc1 + C (methane) ⇌ CC (ethane) + O=COCNC(=O)NCc1ccccc1	exchange of groups with methane	10.9
C=CCC(O)C(O)Cc1ccccc1 + ClCl (chlorine) ⇌ C=CCC(O)C(O)Cc1ccccc1Cl + Cl (hydrogen chloride)	chlorination of the aromatic ring	-29.6
COC(NC(=O)c1ccccc1)OC(C)=O + O (water) ⇌ COC(N)OC(C)=O + O=C(O)c1ccccc1 (benzoic acid)	hydrolysis of the C(=O)-N bond	1.6